Molecules relaxed and distorted: calculated positions (Å); atoms in the order of the SMILES, hydrogens last

## N#C[C@H](Cl)CN

3.811 eV higher:
atom x y z
N1 2.275 1.495 0.080
C2 1.502 0.647 -0.259
C3 0.775 -0.394 -0.434
Cl4 -0.143 -0.183 -2.269
C5 -0.579 -0.540 0.510
N6 -1.519 0.861 0.666
H7 1.223 -1.506 -0.622
H8 -0.140 -0.830 1.440
H9 -1.150 -1.427 0.232
H10 -0.693 1.458 0.937
H11 -1.543 0.837 -0.172

Relaxed:
atom x y z
N1 2.207 1.514 -0.041
C2 1.525 0.616 -0.293
C3 0.622 -0.507 -0.536
Cl4 -0.080 -0.352 -2.172
C5 -0.491 -0.555 0.524
N6 -1.314 0.622 0.633
H7 1.193 -1.433 -0.533
H8 -0.009 -0.744 1.484
H9 -1.118 -1.414 0.291
H10 -0.765 1.432 0.887
H11 -1.772 0.823 -0.246

## N#Cc1ccc([C@H]2CC[C@H](Br)C2=O)cc1

Relaxed:
atom x y z
N1 4.018 -2.691 -3.095
C2 3.158 -2.258 -2.453
C3 2.095 -1.721 -1.653
C4 0.770 -2.076 -1.919
C5 -0.248 -1.559 -1.138
C6 0.027 -0.685 -0.083
C7 -1.133 -0.129 0.714
C8 -0.782 0.638 1.993
C9 -0.702 2.110 1.562
C10 -1.831 2.256 0.561
Br11 -3.552 2.419 1.475
C12 -1.871 0.910 -0.155
O13 -2.360 0.706 -1.233
C14 1.352 -0.331 0.167
C15 2.384 -0.846 -0.609
H16 0.551 -2.754 -2.731
H17 -1.274 -1.826 -1.350
H18 -1.833 -0.943 0.905
H19 -1.592 0.523 2.713
H20 0.130 0.285 2.467
H21 0.236 2.301 1.033
H22 -0.775 2.810 2.390
H23 -1.777 3.092 -0.125
H24 1.598 0.344 0.973
H25 3.410 -0.573 -0.406

10.197 eV higher:
atom x y z
N1 3.784 -2.672 -3.122
C2 2.980 -2.144 -2.458
C3 2.101 -1.898 -1.646
C4 0.529 -2.157 -1.950
C5 -0.245 -1.656 -1.272
C6 0.039 -0.785 -0.111
C7 -1.093 -0.070 0.546
C8 -0.850 0.676 1.953
C9 -0.750 1.977 1.539
C10 -1.978 2.411 0.593
Br11 -3.488 2.339 1.347
C12 -1.850 1.087 -0.080
O13 -2.448 0.814 -1.088
C14 1.350 -0.261 0.213
C15 2.305 -0.790 -0.554
H16 0.621 -2.766 -2.654
H17 -1.360 -1.697 -1.395
H18 -1.633 -0.975 0.931
H19 -1.525 0.611 2.756
H20 0.096 0.307 2.388
H21 0.160 2.384 1.074
H22 -0.944 2.923 2.323
H23 -1.605 3.271 -0.224
H24 1.565 0.373 0.882
H25 3.427 -0.730 -0.195

## N#Cc1ccc(CO[SiH2]Br)cc1

0.170 eV higher:
atom x y z
N1 -2.248 -4.032 1.678
C2 -1.667 -3.157 1.210
C3 -0.923 -2.122 0.533
C4 -1.418 -1.508 -0.614
C5 -0.698 -0.509 -1.206
C6 0.480 -0.064 -0.667
C7 1.250 1.088 -1.278
O8 0.552 2.327 -1.086
Si9 0.102 2.979 0.351
Br10 1.856 3.029 1.724
C11 0.953 -0.624 0.508
C12 0.288 -1.666 1.141
H13 -2.345 -1.869 -1.023
H14 -1.035 -0.056 -2.102
H15 2.238 1.188 -0.850
H16 1.316 0.975 -2.341
H17 -0.387 4.341 0.086
H18 -0.894 2.150 1.019
H19 1.898 -0.287 0.983
H20 0.638 -2.155 2.010

Relaxed:
atom x y z
N1 -2.250 -4.043 1.676
C2 -1.655 -3.182 1.178
C3 -0.921 -2.116 0.560
C4 -1.408 -1.529 -0.612
C5 -0.696 -0.501 -1.207
C6 0.499 -0.048 -0.647
C7 1.234 1.103 -1.277
O8 0.543 2.337 -1.095
Si9 0.110 2.962 0.342
Br10 1.862 3.037 1.693
C11 0.974 -0.638 0.522
C12 0.271 -1.671 1.128
H13 -2.332 -1.885 -1.043
H14 -1.069 -0.040 -2.112
H15 2.237 1.185 -0.856
H16 1.320 0.961 -2.353
H17 -0.343 4.327 0.076
H18 -0.902 2.151 1.031
H19 1.894 -0.280 0.966
H20 0.637 -2.129 2.035

## C[S@](=O)COC(=O)OC[S@](C)=O

10.920 eV higher:
atom x y z
C1 1.178 -0.059 3.970
S2 0.908 -0.891 2.314
O3 1.987 -1.733 2.287
C4 1.460 0.649 1.431
O5 1.416 0.608 0.218
C6 0.050 0.990 -0.236
O7 -0.676 1.409 0.489
O8 0.108 0.778 -1.638
C9 -1.311 0.810 -2.165
S10 -2.221 -0.601 -2.277
C11 -1.355 -1.524 -2.919
O12 -3.338 -0.243 -2.941
H13 2.071 0.286 4.313
H14 0.485 0.665 4.275
H15 1.123 -0.971 4.701
H16 2.585 0.925 1.598
H17 0.964 1.879 1.981
H18 -1.852 1.744 -1.840
H19 -1.127 1.353 -3.036
H20 -1.157 -1.178 -3.894
H21 -1.405 -2.383 -3.075
H22 -0.053 -1.499 -2.730

Relaxed:
atom x y z
C1 1.148 -0.104 3.998
S2 0.953 -0.791 2.347
O3 2.021 -1.796 2.163
C4 1.531 0.730 1.529
O5 1.336 0.622 0.128
C6 0.101 0.929 -0.279
O7 -0.798 1.319 0.411
O8 0.060 0.732 -1.602
C9 -1.213 0.925 -2.200
S10 -2.210 -0.600 -2.111
C11 -1.111 -1.583 -3.131
O12 -3.411 -0.296 -2.920
H13 2.159 0.280 4.115
H14 0.402 0.672 4.161
H15 0.986 -0.929 4.688
H16 2.606 0.776 1.687
H17 1.006 1.593 1.932
H18 -1.783 1.699 -1.696
H19 -1.052 1.161 -3.248
H20 -1.061 -1.131 -4.120
H21 -1.543 -2.578 -3.192
H22 -0.129 -1.627 -2.661

## NCC[C@H](Cl)C1CCC1

0.924 eV higher:
atom x y z
N1 0.020 -2.952 -0.915
C2 -0.968 -2.609 0.109
C3 -1.123 -1.099 0.196
C4 0.139 -0.380 0.630
Cl5 0.516 -0.794 2.348
C6 0.035 1.116 0.507
C7 -0.015 1.704 -0.925
C8 0.866 2.868 -0.422
C9 1.290 1.976 0.766
H10 -0.371 -2.823 -1.839
H11 0.283 -3.925 -0.843
H12 -2.245 -3.191 -0.124
H13 -0.607 -2.987 1.065
H14 -1.397 -0.712 -0.791
H15 -1.934 -0.844 0.881
H16 0.990 -0.752 0.060
H17 -0.807 1.479 1.101
H18 -0.989 1.940 -1.346
H19 0.532 1.066 -1.621
H20 0.257 3.707 -0.089
H21 1.645 3.237 -1.084
H22 2.192 1.408 0.535
H23 1.397 2.433 1.746

Relaxed:
atom x y z
N1 0.020 -2.952 -0.915
C2 -0.968 -2.609 0.109
C3 -1.123 -1.099 0.196
C4 0.139 -0.380 0.630
Cl5 0.516 -0.794 2.348
C6 0.035 1.116 0.507
C7 -0.015 1.704 -0.925
C8 0.866 2.868 -0.422
C9 1.290 1.976 0.766
H10 -0.371 -2.823 -1.839
H11 0.283 -3.925 -0.843
H12 -1.950 -3.057 -0.070
H13 -0.607 -2.987 1.065
H14 -1.397 -0.712 -0.791
H15 -1.934 -0.844 0.881
H16 0.990 -0.752 0.060
H17 -0.807 1.479 1.101
H18 -0.989 1.940 -1.346
H19 0.532 1.066 -1.621
H20 0.257 3.707 -0.089
H21 1.645 3.237 -1.084
H22 2.192 1.408 0.535
H23 1.397 2.433 1.746

## CS/C(=C/CCl)C1CC1

2.342 eV higher:
atom x y z
C1 -2.033 1.670 -1.041
S2 -2.061 -0.124 -0.871
C3 -0.738 -0.235 0.257
C4 -0.742 -1.177 1.237
C5 0.217 -1.697 2.042
Cl6 0.798 -3.352 1.609
C7 0.530 0.529 -0.175
C8 1.173 0.585 -1.416
C9 1.840 -0.256 -0.273
H10 -1.020 2.029 -1.406
H11 -2.735 1.965 -1.921
H12 -2.199 2.226 -0.239
H13 -1.823 -1.797 1.125
H14 1.029 -1.034 2.036
H15 -0.109 -1.701 3.152
H16 0.694 1.456 0.501
H17 1.683 1.587 -1.657
H18 0.811 0.028 -2.164
H19 1.814 -1.252 -0.450
H20 2.828 0.188 0.141

Relaxed:
atom x y z
C1 -1.997 1.770 -1.138
S2 -2.019 -0.024 -0.967
C3 -0.676 -0.276 0.152
C4 -0.826 -1.220 1.096
C5 0.241 -1.640 2.039
Cl6 0.848 -3.289 1.619
C7 0.576 0.509 -0.053
C8 1.201 0.575 -1.419
C9 1.877 -0.204 -0.331
H10 -1.035 2.110 -1.512
H11 -2.768 2.015 -1.865
H12 -2.229 2.256 -0.193
H13 -1.776 -1.734 1.179
H14 1.101 -0.982 2.015
H15 -0.136 -1.723 3.054
H16 0.648 1.413 0.539
H17 1.642 1.510 -1.726
H18 0.709 0.016 -2.201
H19 1.840 -1.281 -0.391
H20 2.778 0.202 0.104